## Deprotonation enthalpies of O=C(NC(Cl)Cc1ccccc1)c1ccccc1 (calculated, gas phase, 298.15 K, machine-learned potential, ±0.7 kcal/mol)

| ion formed | atom | deprotonation enthalpy (kcal/mol) |
| --- | --- | --- |
| O=C([N-]C(Cl)Cc1ccccc1)c1ccccc1 | N | 341.3 |